# Electron affinities of radicals, computed (gas phase, 298.15 K, ±0.5 kcal/mol)

| radical | anion | electron affinity (kcal/mol) |
| --- | --- | --- |
| C#CC(C)(C)[CH]C#N | C#CC(C)(C)[CH-]C#N | 39.3 |
| C#CC(C)(C)[CH]C(C)=O | C#CC(C)(C)[CH-]C(C)=O | 46.9 |
| C#CC(C)(C)CC([CH2])=O | C#CC(C)(C)CC([CH2-])=O | 47.2 |
| [C]#CC(C)(C)CC(C)=O | [C-]#CC(C)(C)CC(C)=O | 76.0 |
| [C]#CC(C)(C)CC#N | [C-]#CC(C)(C)CC#N | 77.9 |